Calculated effects of one substituent (gas phase, 298.15 K, from a machine-learned potential, ±0.5 kcal/mol)

Bond dissociation enthalpy

| substituent | molecule | product | bond dissociation enthalpy (kcal/mol) |
| --- | --- | --- | --- |
| methoxy | COC(S)NC(=O)c1ccccc1 | COC(S)N[C]=O + [c]1ccccc1 | 101.4 |
| acetyl | CC(=O)C(S)NC(=O)c1ccccc1 | CC(=O)C(S)N[C]=O + [c]1ccccc1 | 101.4 |
| isopropyl | CC(C)C(S)NC(=O)c1ccccc1 | CC(C)C(S)N[C]=O + [c]1ccccc1 | 101.5 |
| dimethylamino | CN(C)C(S)NC(=O)c1ccccc1 | CN(C)C(S)N[C]=O + [c]1ccccc1 | 101.5 |
| tert-butyl | CC(C)(C)C(S)NC(=O)c1ccccc1 | CC(C)(C)C(S)N[C]=O + [c]1ccccc1 | 101.5 |
| methylthio | CSC(S)NC(=O)c1ccccc1 | CSC(S)N[C]=O + [c]1ccccc1 | 101.9 |
| ethyl | CCC(S)NC(=O)c1ccccc1 | CCC(S)N[C]=O + [c]1ccccc1 | 102.2 |
| hydroxymethyl | O=C(NC(S)CO)c1ccccc1 | O=[C]NC(S)CO + [c]1ccccc1 | 102.2 |
| cyclopropyl | O=C(NC(S)C1CC1)c1ccccc1 | O=[C]NC(S)C1CC1 + [c]1ccccc1 | 102.3 |
| amino | NC(S)NC(=O)c1ccccc1 | NC(S)N[C]=O + [c]1ccccc1 | 102.3 |
| benzyl | O=C(NC(S)Cc1ccccc1)c1ccccc1 | O=[C]NC(S)Cc1ccccc1 + [c]1ccccc1 | 102.3 |
| methyl | CC(S)NC(=O)c1ccccc1 | CC(S)N[C]=O + [c]1ccccc1 | 102.3 |
| H | O=C(NCS)c1ccccc1 | O=[C]NCS + [c]1ccccc1 | 102.4 |
| phenyl | O=C(NC(S)c1ccccc1)c1ccccc1 | O=[C]NC(S)c1ccccc1 + [c]1ccccc1 | 102.4 |
| fluoro | O=C(NC(F)S)c1ccccc1 | O=[C]NC(F)S + [c]1ccccc1 | 102.5 |
| acetoxy | CC(=O)OC(S)NC(=O)c1ccccc1 | CC(=O)OC(S)N[C]=O + [c]1ccccc1 | 102.5 |
| chloro | O=C(NC(S)Cl)c1ccccc1 | O=[C]NC(S)Cl + [c]1ccccc1 | 102.6 |
| vinyl | C=CC(S)NC(=O)c1ccccc1 | C=CC(S)N[C]=O + [c]1ccccc1 | 102.6 |
| aminomethyl | NCC(S)NC(=O)c1ccccc1 | NCC(S)N[C]=O + [c]1ccccc1 | 102.7 |
| acetamido | CC(=O)NC(S)NC(=O)c1ccccc1 | CC(=O)NC(S)N[C]=O + [c]1ccccc1 | 102.7 |
| mercapto | O=C(NC(S)S)c1ccccc1 | O=[C]NC(S)S + [c]1ccccc1 | 102.8 |
| bromo | O=C(NC(S)Br)c1ccccc1 | O=[C]NC(S)Br + [c]1ccccc1 | 102.8 |
| ethynyl | C#CC(S)NC(=O)c1ccccc1 | C#CC(S)N[C]=O + [c]1ccccc1 | 102.9 |
| formyl | O=CC(S)NC(=O)c1ccccc1 | O=[C]NC(S)C=O + [c]1ccccc1 | 103.1 |
| methoxycarbonyl | COC(=O)C(S)NC(=O)c1ccccc1 | COC(=O)C(S)N[C]=O + [c]1ccccc1 | 103.2 |
| carbamoyl | NC(=O)C(S)NC(=O)c1ccccc1 | NC(=O)C(S)N[C]=O + [c]1ccccc1 | 103.3 |
| trifluoromethyl | O=C(NC(S)C(F)(F)F)c1ccccc1 | O=[C]NC(S)C(F)(F)F + [c]1ccccc1 | 103.3 |
| hydroxy | O=C(NC(O)S)c1ccccc1 | O=[C]NC(O)S + [c]1ccccc1 | 103.4 |
| methylsulfonyl | CS(=O)(=O)C(S)NC(=O)c1ccccc1 | CS(=O)(=O)C(S)N[C]=O + [c]1ccccc1 | 103.6 |
| cyano | N#CC(S)NC(=O)c1ccccc1 | N#CC(S)N[C]=O + [c]1ccccc1 | 104.1 |
| nitro | O=C(NC(S)[N+](=O)[O-])c1ccccc1 | O=[C]NC(S)[N+](=O)[O-] + [c]1ccccc1 | 104.3 |
| carboxy | O=C(NC(S)C(=O)O)c1ccccc1 | O=[C]NC(S)C(=O)O + [c]1ccccc1 | 104.4 |

| substituent | molecule | product | bond dissociation enthalpy (kcal/mol) |
| --- | --- | --- | --- |
| isopropyl | CC(C)CN(C=O)C[Si](C)(C)C | CC(C)CN([C]=O)C[Si](C)(C)C + [H] | 94.1 |
| H | CN(C=O)C[Si](C)(C)C | CN([C]=O)C[Si](C)(C)C + [H] | 94.3 |
| 2-oxopropyl | CC(=O)CCN(C=O)C[Si](C)(C)C | CC(=O)CCN([C]=O)C[Si](C)(C)C + [H] | 94.6 |
| phenoxy | C[Si](C)(C)CN(C=O)COc1ccccc1 | C[Si](C)(C)CN([C]=O)COc1ccccc1 + [H] | 94.7 |
| fluoro | C[Si](C)(C)CN(C=O)CF | C[Si](C)(C)CN([C]=O)CF + [H] | 94.8 |
| 2-furyl | C[Si](C)(C)CN(C=O)Cc1ccco1 | C[Si](C)(C)CN([C]=O)Cc1ccco1 + [H] | 94.8 |
| cyanomethyl | C[Si](C)(C)CN(C=O)CCC#N | C[Si](C)(C)CN([C]=O)CCC#N + [H] | 94.8 |

Oxime formation with NO

| substituent | molecule | product | reaction enthalpy (kcal/mol) |
| --- | --- | --- | --- |
| nitro | O=C(C[N+](=O)[O-])c1cccc(F)c1 | O=[N+]([O-])CC(=NO)c1cccc(F)c1 + O | -12.0 |
| carbamoyl | NC(=O)CC(=O)c1cccc(F)c1 | NC(=O)CC(=NO)c1cccc(F)c1 + O | -12.0 |
| trifluoromethyl | O=C(CC(F)(F)F)c1cccc(F)c1 | ON=C(CC(F)(F)F)c1cccc(F)c1 + O | -11.5 |
| bromo | O=C(CBr)c1cccc(F)c1 | ON=C(CBr)c1cccc(F)c1 + O | -11.5 |
| methylsulfonyl | CS(=O)(=O)CC(=O)c1cccc(F)c1 | CS(=O)(=O)CC(=NO)c1cccc(F)c1 + O | -11.5 |
| benzyl | O=C(CCc1ccccc1)c1cccc(F)c1 | ON=C(CCc1ccccc1)c1cccc(F)c1 + O | -11.4 |
| cyano | N#CCC(=O)c1cccc(F)c1 | N#CCC(=NO)c1cccc(F)c1 + O | -11.3 |
| chloro | O=C(CCl)c1cccc(F)c1 | ON=C(CCl)c1cccc(F)c1 + O | -11.3 |
| mercapto | O=C(CS)c1cccc(F)c1 | ON=C(CS)c1cccc(F)c1 + O | -11.3 |
| fluoro | O=C(CF)c1cccc(F)c1 | ON=C(CF)c1cccc(F)c1 + O | -11.0 |
| methoxycarbonyl | COC(=O)CC(=O)c1cccc(F)c1 | COC(=O)CC(=NO)c1cccc(F)c1 + O | -10.9 |
| methoxy | COCC(=O)c1cccc(F)c1 | COCC(=NO)c1cccc(F)c1 + O | -10.8 |
| vinyl | C=CCC(=O)c1cccc(F)c1 | C=CCC(=NO)c1cccc(F)c1 + O | -10.8 |
| phenyl | O=C(Cc1ccccc1)c1cccc(F)c1 | ON=C(Cc1ccccc1)c1cccc(F)c1 + O | -10.7 |
| dimethylamino | CN(C)CC(=O)c1cccc(F)c1 | CN(C)CC(=NO)c1cccc(F)c1 + O | -10.7 |
| tert-butyl | CC(C)(C)CC(=O)c1cccc(F)c1 | CC(C)(C)CC(=NO)c1cccc(F)c1 + O | -10.6 |
| ethynyl | C#CCC(=O)c1cccc(F)c1 | C#CCC(=NO)c1cccc(F)c1 + O | -10.4 |
| cyclopropyl | O=C(CC1CC1)c1cccc(F)c1 | ON=C(CC1CC1)c1cccc(F)c1 + O | -10.4 |
| isopropyl | CC(C)CC(=O)c1cccc(F)c1 | CC(C)CC(=NO)c1cccc(F)c1 + O | -10.3 |
| ethyl | CCCC(=O)c1cccc(F)c1 | CCCC(=NO)c1cccc(F)c1 + O | -10.2 |
| H | CC(=O)c1cccc(F)c1 | CC(=NO)c1cccc(F)c1 + O | -10.1 |
| acetoxy | CC(=O)OCC(=O)c1cccc(F)c1 | CC(=O)OCC(=NO)c1cccc(F)c1 + O | -9.8 |
| acetamido | CC(=O)NCC(=O)c1cccc(F)c1 | CC(=O)NCC(=NO)c1cccc(F)c1 + O | -9.8 |
| methyl | CCC(=O)c1cccc(F)c1 | CCC(=NO)c1cccc(F)c1 + O | -9.7 |
| aminomethyl | NCCC(=O)c1cccc(F)c1 | NCCC(=NO)c1cccc(F)c1 + O | -9.2 |
| carboxy | O=C(O)CC(=O)c1cccc(F)c1 | O=C(O)CC(=NO)c1cccc(F)c1 + O | -9.1 |
| amino | NCC(=O)c1cccc(F)c1 | NCC(=NO)c1cccc(F)c1 + O | -8.9 |
| methylthio | CSCC(=O)c1cccc(F)c1 | CSCC(=NO)c1cccc(F)c1 + O | -8.6 |
| hydroxymethyl | O=C(CCO)c1cccc(F)c1 | OCCC(=NO)c1cccc(F)c1 + O | -7.8 |
| hydroxy | O=C(CO)c1cccc(F)c1 | OCC(=NO)c1cccc(F)c1 + O | -7.6 |